A relaxed molecule, calculated positions (bohr). Atoms in the order of the SMILES, hydrogens last

O=C(O)C(C(=O)O)c1cccs1

Double bonds: O1=C2, C5=O6
Aromatic bonds: C8:C9, C8:S12, C9:C10, C10:C11, C11:S12

O1: at (-2.245, 2.329, -3.599)
C2: at (-2.574, 0.320, -2.555)
O3: at (-3.179, -1.785, -3.793)
C4: at (-2.265, -0.134, 0.246)
C5: at (-2.918, 2.133, 1.938)
O6: at (-3.617, 1.809, 4.065)
O7: at (-2.564, 4.429, 0.961)
C8: at (0.452, -0.887, 0.700)
C9: at (2.579, 0.529, 0.300)
C10: at (4.824, -0.798, 0.933)
C11: at (4.349, -3.185, 1.794)
S12: at (1.185, -3.826, 1.843)
H13: at (-3.232, -1.371, -5.571)
H14: at (-3.502, -1.671, 0.816)
H15: at (-2.217, 4.267, -0.842)
H16: at (2.538, 2.443, -0.408)
H17: at (6.699, -0.016, 0.765)
H18: at (5.685, -4.589, 2.409)